Reaction thermochemistry, calculated (gas phase, 298.15 K, ±0.7 kcal/mol):

reaction	type	ΔH (kcal/mol)	ΔG (kcal/mol)
CC(=O)Oc1ccnc(Cc2ccc(Cl)cc2)c1 + hydrogen chloride (Cl) -> CC(=O)Oc1ccnc(Cc2ccccc2)c1 + chlorine (ClCl)	reverse of the chlorination of the aromatic ring	29.5	28.8
CC(=O)Oc1cc(Cl)ncc1[N+](=O)[O-] + water (O) -> CC(=O)Oc1ccnc(Cl)c1 + nitric acid (O[N+](=O)[O-])	reverse of the nitration of the aromatic ring with nitric acid	24.1	22.1
CC(=O)Oc1cc(N)nc(Cl)c1 + hydrogen chloride (Cl) -> CC(=O)Oc1ccnc(N)c1 + chlorine (ClCl)	reverse of the chlorination of the aromatic ring	30.7	30.1
CC(=O)Oc1cc(S)nc(Cl)c1 + hydrogen chloride (Cl) -> CC(=O)Oc1ccnc(S)c1 + chlorine (ClCl)	reverse of the chlorination of the aromatic ring	30.0	29.4
CC(=O)Oc1cc([N+](=O)[O-])nc([N+](=O)[O-])c1 + water (O) -> CC(=O)Oc1ccnc([N+](=O)[O-])c1 + nitric acid (O[N+](=O)[O-])	reverse of the nitration of the aromatic ring with nitric acid	25.0	23.6
ethane (CC) + O=COc1ccncc1 -> CC(=O)Oc1ccncc1 + methane (C)	reverse of the exchange of groups with methane	-10.5	-10.3
CC(O)c1cc(-c2ccccc2)ccn1 -> CC(=O)c1cc(-c2ccccc2)ccn1 + hydrogen ([H][H])	reverse of the hydrogenation of the C=O bond	14.3	5.1
CC(=O)c1cc(C(N)=O)ccn1 -> CC(=O)c1cc(C#N)ccn1 + water (O)	reverse of the addition of water to the C≡N bond	19.9	8.6
CC(O)c1cc(C(C)(C)C)ccn1 -> CC(=O)c1cc(C(C)(C)C)ccn1 + hydrogen ([H][H])	reverse of the hydrogenation of the C=O bond	14.2	4.9
Cc1ccnc(C(C)O)c1 -> CC(=O)c1cc(C)ccn1 + hydrogen ([H][H])	reverse of the hydrogenation of the C=O bond	14.3	5.1
CC(O)c1cc(CN)ccn1 -> CC(=O)c1cc(CN)ccn1 + hydrogen ([H][H])	reverse of the hydrogenation of the C=O bond	14.1	4.9
CC(O)(C#N)c1cc(CO)ccn1 -> CC(=O)c1cc(CO)ccn1 + hydrogen cyanide (C#N)	reverse of the addition of hydrogen cyanide to the carbonyl group	10.2	-1.6